## Conformers, calculated (gas phase, atoms numbered as in the SMILES, hydrogens last, machine-learned potential, ±0.4 kJ/mol)

### O=C[C@H]1CCCC[C@@]1(O)Br

{"conformer": "1", "shape": "O1-C2-C3-C4 -172°; C7-C8-O9-H21 -169°; C2 on C3 equatorial; O9 on C8 equatorial; Br10 on C8 axial; hydrogen bond O9-H···O1 1.94 Å", "relative_energy_kj_per_mol": 0.00}
{"conformer": "2", "shape": "O1-C2-C3-C4 22°; C7-C8-O9-H21 55°; C2 on C3 equatorial; O9 on C8 equatorial; Br10 on C8 axial", "relative_energy_kj_per_mol": 8.79}

### C#CCC(C[N+](=O)[O-])(OC)OC

{"conformer": "1", "shape": "C2-C3-C4-C5 53°; C3-C4-C5-N6 73°; C4-C5-N6-O7 -65°; C3-C4-O9-C10 55°; C3-C4-O11-C12 -177°", "relative_energy_kj_per_mol": 0.00}
{"conformer": "2", "shape": "C2-C3-C4-C5 -167°; C3-C4-C5-N6 70°; C4-C5-N6-O7 98°; C3-C4-O9-C10 -59°; C3-C4-O11-C12 177°", "relative_energy_kj_per_mol": 2.19}
{"conformer": "3", "shape": "C2-C3-C4-C5 -66°; C3-C4-C5-N6 144°; C4-C5-N6-O7 -100°; C3-C4-O9-C10 -178°; C3-C4-O11-C12 54°", "relative_energy_kj_per_mol": 4.28}
{"conformer": "4", "shape": "C2-C3-C4-C5 79°; C3-C4-C5-N6 -50°; C4-C5-N6-O7 -89°; C3-C4-O9-C10 -54°; C3-C4-O11-C12 180°", "relative_energy_kj_per_mol": 6.26}
{"conformer": "5", "shape": "C2-C3-C4-C5 162°; C3-C4-C5-N6 68°; C4-C5-N6-O7 -71°; C3-C4-O9-C10 -177°; C3-C4-O11-C12 56°", "relative_energy_kj_per_mol": 8.25}

### CP(C)c1cc(Sc2nnsn2)cc2cc(C(F)(F)F)ccc12

{"conformer": "1", "shape": "C1-P2-C4-C5 -2°; C5-C6-S7-C8 67°; C6-S7-C8-N9 -179°; C15-C16-C17-F18 -118°", "relative_energy_kj_per_mol": 0.00}
{"conformer": "2", "shape": "C1-P2-C4-C5 -103°; C5-C6-S7-C8 -69°; C6-S7-C8-N9 178°; C15-C16-C17-F18 115°", "relative_energy_kj_per_mol": 0.48}
{"conformer": "3", "shape": "C1-P2-C4-C5 -103°; C5-C6-S7-C8 -66°; C6-S7-C8-N9 2°; C15-C16-C17-F18 1°", "relative_energy_kj_per_mol": 2.84}
{"conformer": "4", "shape": "C1-P2-C4-C5 51°; C5-C6-S7-C8 -67°; C6-S7-C8-N9 -179°; C15-C16-C17-F18 -1°", "relative_energy_kj_per_mol": 3.67}
{"conformer": "5", "shape": "C1-P2-C4-C5 -44°; C5-C6-S7-C8 -64°; C6-S7-C8-N9 1°; C15-C16-C17-F18 124°", "relative_energy_kj_per_mol": 5.54}

### FC(F)(F)CCCCCCl

{"conformer": "1", "shape": "F1-C2-C5-C6 -60°; C2-C5-C6-C7 -179°; C5-C6-C7-C8 175°; C6-C7-C8-C9 59°; C7-C8-C9-Cl10 61°", "relative_energy_kj_per_mol": 0.00}
{"conformer": "2", "shape": "F1-C2-C5-C6 -60°; C2-C5-C6-C7 180°; C5-C6-C7-C8 -180°; C6-C7-C8-C9 180°; C7-C8-C9-Cl10 -180°", "relative_energy_kj_per_mol": 0.85}
{"conformer": "3", "shape": "F1-C2-C5-C6 60°; C2-C5-C6-C7 -176°; C5-C6-C7-C8 -66°; C6-C7-C8-C9 -174°; C7-C8-C9-Cl10 -65°", "relative_energy_kj_per_mol": 1.76}
{"conformer": "4", "shape": "F1-C2-C5-C6 180°; C2-C5-C6-C7 176°; C5-C6-C7-C8 65°; C6-C7-C8-C9 177°; C7-C8-C9-Cl10 -66°", "relative_energy_kj_per_mol": 2.22}
{"conformer": "5", "shape": "F1-C2-C5-C6 69°; C2-C5-C6-C7 -69°; C5-C6-C7-C8 -174°; C6-C7-C8-C9 -178°; C7-C8-C9-Cl10 -66°", "relative_energy_kj_per_mol": 3.10}